## Computed acidities (isolated molecules, 298.15 K, machine-learned potential, ±0.5 kcal/mol)

### O=[N+]([O-])C1CSCS1

ion formed: atom | deprotonation enthalpy (kcal/mol)
O=[N+]([O-])[C-]1CSCS1: C | 342.7

### C=Cc1ccc(S)[nH]1

C=Cc1ccc([S-])[nH]1: S | 334.7
C=Cc1ccc(S)[n-]1: N | 346.4

### O=C1CCCCC1S

O=C1CCCCC1[S-]: S | 342.5
O=C1CCCC[C-]1S: C | 356.0